Conformers (computed, gas phase, atoms numbered as in the SMILES, hydrogens last, from a machine-learned potential, ±0.004 eV):

CP(C)[C@@H]1C[C@H](B(O)O)S[C@@H]1[Si](C)(C)C

conformer  shape                                                                                             energy above the lowest (eV)
1          C1-P2-C4-C5 -167°; C5-C6-B7-O8 81°; C6-B7-O8-H26 -177°; C6-B7-O9-H27 -6°; S10-C11-Si12-C13 48°    0.000
2          C1-P2-C4-C5 -68°; C5-C6-B7-O8 164°; C6-B7-O8-H26 0°; C6-B7-O9-H27 -176°; S10-C11-Si12-C13 -71°    0.103
3          C1-P2-C4-C5 -167°; C5-C6-B7-O8 -21°; C6-B7-O8-H26 -176°; C6-B7-O9-H27 176°; S10-C11-Si12-C13 48°  0.222

CC(=O)Oc1cc(O)no1

conformer  shape                                                  energy above the lowest (eV)
1          C1-C2-O4-C5 -180°; C2-O4-C5-C6 2°; C6-C7-O8-H15 -180°  0.000
2          C1-C2-O4-C5 177°; C2-O4-C5-C6 99°; C6-C7-O8-H15 -179°  0.060
3          C1-C2-O4-C5 -179°; C2-O4-C5-C6 -1°; C6-C7-O8-H15 1°    0.148
4          C1-C2-O4-C5 -3°; C2-O4-C5-C6 114°; C6-C7-O8-H15 180°   0.178

NC(=O)[C@@H]1C[C@@H](OC(F)(F)F)[C@@](Br)(C(F)(F)F)[C@](O)(B(O)O)C1

conformer  shape                                                                                                                                                                                                                                                                                     energy above the lowest (eV)
1          H24-N1-C2-O3 177°; N1-C2-C4-C5 136°; C5-C6-O7-C8 -105°; C6-O7-C8-F9 58°; C6-C12-C14-F15 -174°; C2 on C4 equatorial; O7 on C6 axial; Br13 on C12 axial; C14 on C12 equatorial; O19 on C18 axial; B20 on C18 equatorial; hydrogen bond O19-H···O7 1.94 Å; hydrogen bond O22-H···O19 2.05 Å  0.000
2          H24-N1-C2-O3 1°; N1-C2-C4-C5 -134°; C5-C6-O7-C8 -104°; C6-O7-C8-F9 -63°; C6-C12-C14-F15 68°; C2 on C4 equatorial; O7 on C6 axial; Br13 on C12 axial; C14 on C12 equatorial; O19 on C18 axial; B20 on C18 equatorial; hydrogen bond O19-H···O21 2.06 Å                                     0.013
3          H24-N1-C2-O3 -10°; N1-C2-C4-C5 172°; C5-C6-O7-C8 -101°; C6-O7-C8-F9 179°; C6-C12-C14-F15 -50°; C2 on C4 axial; O7 on C6 equatorial; Br13 on C12 equatorial; C14 on C12 axial; O19 on C18 equatorial; B20 on C18 axial; hydrogen bond O21-H···O19 2.12 Å                                   0.164
4          H24-N1-C2-O3 -2°; N1-C2-C4-C5 -138°; C5-C6-O7-C8 -101°; C6-O7-C8-F9 177°; C6-C12-C14-F15 -169°; C2 on C4 equatorial; O7 on C6 axial; Br13 on C12 axial; C14 on C12 equatorial; O19 on C18 axial; B20 on C18 equatorial; hydrogen bond O19-H···O21 2.19 Å                                  0.193

NC(=O)[C@@H]1C[C@@H](OC(F)(F)F)[C@](Br)(C(F)(F)F)[C@](O)(B(O)O)C1

conformer  shape                                                                                                                                                                                                                                                                                   energy above the lowest (eV)
1          H24-N1-C2-O3 180°; N1-C2-C4-C5 -114°; C5-C6-O7-C8 -102°; C6-O7-C8-F9 -61°; C6-C12-C14-F15 50°; C2 on C4 equatorial; O7 on C6 axial; Br13 on C12 equatorial; C14 on C12 axial; O19 on C18 axial; B20 on C18 equatorial                                                                   0.000
2          H24-N1-C2-O3 2°; N1-C2-C4-C5 -146°; C5-C6-O7-C8 -99°; C6-O7-C8-F9 176°; C6-C12-C14-F15 -53°; hydrogen bond O22-H···O19 2.11 Å                                                                                                                                                           0.011
3          H24-N1-C2-O3 -178°; N1-C2-C4-C5 -141°; C5-C6-O7-C8 -102°; C6-O7-C8-F9 -61°; C6-C12-C14-F15 -67°; C2 on C4 equatorial; O7 on C6 axial; Br13 on C12 equatorial; C14 on C12 axial; O19 on C18 axial; B20 on C18 equatorial                                                                 0.098
4          H24-N1-C2-O3 -4°; N1-C2-C4-C5 57°; C5-C6-O7-C8 -101°; C6-O7-C8-F9 -61°; C6-C12-C14-F15 -76°; C2 on C4 equatorial; O7 on C6 axial; Br13 on C12 equatorial; C14 on C12 axial; O19 on C18 axial; B20 on C18 equatorial; hydrogen bond O19-H···O7 1.96 Å; hydrogen bond O21-H···O19 2.05 Å  0.153
5          H24-N1-C2-O3 -178°; N1-C2-C4-C5 -141°; C5-C6-O7-C8 -98°; C6-O7-C8-F9 57°; C6-C12-C14-F15 67°                                                                                                                                                                                            0.245

C=C[C@@H]1N[C@@H]1C(=O)OC

conformer  shape                                                  energy above the lowest (eV)
1          C1-C2-C3-N4 -5°; N4-C5-C6-O7 -5°; C5-C6-O8-C9 180°     0.000
2          C1-C2-C3-N4 122°; N4-C5-C6-O7 -7°; C5-C6-O8-C9 -180°   0.060
3          C1-C2-C3-N4 -13°; N4-C5-C6-O7 180°; C5-C6-O8-C9 -176°  0.073
4          C1-C2-C3-N4 121°; N4-C5-C6-O7 177°; C5-C6-O8-C9 -176°  0.109

C=C[C@@H]1N[C@H]1C(=O)OC

conformer  shape                                                  energy above the lowest (eV)
1          C1-C2-C3-N4 -151°; N4-C5-C6-O7 20°; C5-C6-O8-C9 -179°  0.000
2          C1-C2-C3-N4 -7°; N4-C5-C6-O7 20°; C5-C6-O8-C9 -179°    0.013
3          C1-C2-C3-N4 -6°; N4-C5-C6-O7 -157°; C5-C6-O8-C9 178°   0.090
4          C1-C2-C3-N4 106°; N4-C5-C6-O7 -157°; C5-C6-O8-C9 179°  0.159
5          C1-C2-C3-N4 95°; N4-C5-C6-O7 41°; C5-C6-O8-C9 -178°    0.223